Computed reaction thermochemistry (isolated molecules, 298.15 K, ±0.4 to 1 kcal/mol)

reaction	type	reaction enthalpy (kcal/mol)	ΔG (kcal/mol)
O=[N+]([O-])c1ccc2ccc(Cl)nc2c1 + O[N+](=O)[O-] ⇌ O=[N+]([O-])c1cc2ccc(Cl)nc2cc1[N+](=O)[O-] + O	nitration of the aromatic ring with nitric acid	-18.7	-17.3
O=[N+]([O-])c1ccc2ccc(Cl)nc2c1 + O[N+](=O)[O-] ⇌ O=[N+]([O-])c1ccc2cc([N+](=O)[O-])c(Cl)nc2c1 + O	nitration of the aromatic ring with nitric acid	-20.0	-18.7
O=[N+]([O-])c1ccc2ccc(Cl)nc2c1 + 3 [H][H] ⇌ Nc1ccc2ccc(Cl)nc2c1 + 2 O	reduction of the nitro group with hydrogen	-112.1	-108.9
O=[N+]([O-])c1ccc2ccc(Cl)nc2c1 + ClCl ⇌ O=[N+]([O-])c1ccc2cc(Cl)c(Cl)nc2c1 + Cl	chlorination of the aromatic ring	-25.8	-25.3
O=[N+]([O-])c1ccc2ccc(Cl)nc2c1 + ClCl ⇌ O=[N+]([O-])c1cc2nc(Cl)ccc2cc1Cl + Cl	chlorination of the aromatic ring	-21.6	-21.3
CCN1CCC(c2ccccc2)CC1 + ClCl ⇌ CCN1CCC(c2cccc(Cl)c2)CC1 + Cl	chlorination of the aromatic ring	-29.8	-29.2
CCN1CCC(c2ccccc2)CC1 + O[N+](=O)[O-] ⇌ CCN1CCC(c2cccc([N+](=O)[O-])c2)CC1 + O	nitration of the aromatic ring with nitric acid	-31.1	-29.6
CCN1CCC(c2ccccc2)CC1 + ClCl ⇌ ClCCN1CCC(c2ccccc2)CC1 + Cl	chlorination of a saturated carbon	-28.2	-27.6
CCN1CCC(c2ccccc2)CC1 + C ⇌ CC + CN1CCC(c2ccccc2)CC1	exchange of groups with methane	3.3	2.5
CCN1CCC(c2ccccc2)CC1 + O[N+](=O)[O-] ⇌ CCN1CCC(c2ccc([N+](=O)[O-])cc2)CC1 + O	nitration of the aromatic ring with nitric acid	-31.3	-29.7
CCN1CCC(c2ccccc2)CC1 + ClCl ⇌ CCN1CCC(c2ccc(Cl)cc2)CC1 + Cl	chlorination of the aromatic ring	-29.6	-29.0
CCN1CCC(c2ccccc2)CC1 + ClCl ⇌ CCN1CCC(c2ccccc2)C(Cl)C1 + Cl	chlorination of a saturated carbon	-31.5	-30.9
O=C(O)c1nccnn1 + ClCl ⇌ O=C(O)c1ncc(Cl)nn1 + Cl	chlorination of the aromatic ring	-27.6	-27.1
O=C(O)c1nccnn1 + O[N+](=O)[O-] ⇌ O=C(O)c1nncc([N+](=O)[O-])n1 + O	nitration of the aromatic ring with nitric acid	-21.6	-20.4
O=C(O)c1nccnn1 ⇌ c1cnncn1 + O=C=O	loss of carbon dioxide	-9.5	-20.3
O=C(O)c1nccnn1 + CN ⇌ CNC(=O)c1nccnn1 + O	condensation of the acid with methylamine	-10.7	-10.5
O=C(O)c1nccnn1 + CO ⇌ COC(=O)c1nccnn1 + O	esterification with methanol	-3.1	-2.2
O=C(O)c1nccnn1 + C ⇌ Cc1nccnn1 + O=CO	exchange of groups with methane	0.7	-2.1
O=C(O)c1nccnn1 + O[N+](=O)[O-] ⇌ O=C(O)c1ncc([N+](=O)[O-])nn1 + O	nitration of the aromatic ring with nitric acid	-20.7	-19.6
O=C(O)c1nccnn1 + ClCl ⇌ O=C(O)c1nncc(Cl)n1 + Cl	chlorination of the aromatic ring	-29.3	-28.9
C=C=CCOc1ccccc1 + Cl ⇌ C=C(Cl)CCOc1ccccc1	addition of hydrogen chloride to the C=C bond	-27.4	-16.3
C=C=CCOc1ccccc1 + Cl ⇌ CC(Cl)=CCOc1ccccc1	addition of hydrogen chloride to the C=C bond	-29.0	-17.8
C=C=CCOc1ccccc1 + C ⇌ C=C=CC + COc1ccccc1	exchange of groups with methane	4.2	1.9
C=C=CCOc1ccccc1 + ClCl ⇌ C=C=CCOc1ccccc1Cl + Cl	chlorination of the aromatic ring	-27.6	-27.1
C=C=CCOc1ccccc1 + BrBr ⇌ C=C(Br)C(Br)COc1ccccc1	addition of bromine to the C=C bond	-38.5	-26.5
C=C=CCOc1ccccc1 + ClCl ⇌ C=C=CCOc1ccc(Cl)cc1 + Cl	chlorination of the aromatic ring	-29.2	-28.6
C=C=CCOc1ccccc1 + C=CC=C ⇌ C=C1CC=CCC1COc1ccccc1	Diels-Alder reaction with 1,3-butadiene	-52.3	-37.1
C=C=CCOc1ccccc1 + Br ⇌ BrCC=CCOc1ccccc1	addition of hydrogen bromide to the C=C bond	-27.2	-16.3
N#Cc1ccc(C=CC=CC=O)cc1 + ClCl ⇌ N#Cc1ccc(C=CC=CC=O)c(Cl)c1 + Cl	chlorination of the aromatic ring	-27.4	-26.6
N#Cc1ccc(C=CC=CC=O)cc1 + [H][H] ⇌ N#Cc1ccc(C=CC=CCO)cc1	hydrogenation of the C=O bond	-13.8	-5.3
N#Cc1ccc(C=CC=CC=O)cc1 + Br ⇌ N#Cc1ccc(C=CCC(Br)C=O)cc1	addition of hydrogen bromide to the C=C bond	-7.6	3.4
N#Cc1ccc(C=CC=CC=O)cc1 + Cl ⇌ N#Cc1ccc(C(Cl)CC=CC=O)cc1	addition of hydrogen chloride to the C=C bond	-6.0	5.0
N#Cc1ccc(C=CC=CC=O)cc1 + CO ⇌ COC(O)C=CC=Cc1ccc(C#N)cc1	addition of methanol to the carbonyl group	-8.0	5.0
N#Cc1ccc(C=CC=CC=O)cc1 + Cl ⇌ N#Cc1ccc(C=CC(Cl)CC=O)cc1	addition of hydrogen chloride to the C=C bond	-6.0	5.0
N#Cc1ccc(C=CC=CC=O)cc1 + O ⇌ N#Cc1ccc(C(O)CC=CC=O)cc1	addition of water to the C=C bond	-2.8	8.5
N#Cc1ccc(C=CC=CC=O)cc1 + C#N ⇌ N#Cc1ccc(C=CC=CC(O)C#N)cc1	addition of hydrogen cyanide to the carbonyl group	-9.0	2.3
CSCC(=O)C(=O)CN(C)C + C#N ⇌ CSCC(=O)C(O)(C#N)CN(C)C	addition of hydrogen cyanide to the carbonyl group	-12.3	-0.7
CSCC(=O)C(=O)CN(C)C + C ⇌ CCSC + CN(C)CC(=O)C=O	exchange of groups with methane	12.8	10.0
CSCC(=O)C(=O)CN(C)C + O ⇌ CSCC(=O)C(O)(O)CN(C)C	hydration of the carbonyl group	-9.5	2.6
CSCC(=O)C(=O)CN(C)C + CN ⇌ CN=C(CN(C)C)C(=O)CSC + O	imine formation with methylamine	-4.3	-3.0
CSCC(=O)C(=O)CN(C)C + NO ⇌ CSCC(=O)C(CN(C)C)=NO + O	oxime formation	-13.5	-11.2
CSCC(=O)C(=O)CN(C)C + [H][H] ⇌ CSCC(=O)C(O)CN(C)C	hydrogenation of the C=O bond	-18.5	-9.4
CSCC(=O)C(=O)CN(C)C + NO ⇌ CSCC(=NO)C(=O)CN(C)C + O	oxime formation	-11.6	-9.9
CSCC(=O)C(=O)CN(C)C + ClCl ⇌ CSCC(=O)C(=O)CN(C)CCl + Cl	chlorination of a saturated carbon	-31.9	-31.1
CS(=O)(=O)C1CCC(S)CC1 + ClCl ⇌ CS(=O)(=O)C1(Cl)CCC(S)CC1 + Cl	chlorination of a saturated carbon	-28.0	-26.8
CS(=O)(=O)C1CCC(S)CC1 + ClCl ⇌ CS(=O)(=O)C1CCC(S)C(Cl)C1 + Cl	chlorination of a saturated carbon	-30.9	-29.9
CC(=O)OCOC(=O)NCc1ccccc1 + ClCl ⇌ CC(=O)OCOC(=O)NCc1ccc(Cl)cc1 + Cl	chlorination of the aromatic ring	-30.8	-29.2
CC(=O)OCOC(=O)NCc1ccccc1 + O[N+](=O)[O-] ⇌ CC(=O)OCOC(=O)NCc1ccc([N+](=O)[O-])cc1 + O	nitration of the aromatic ring with nitric acid	-31.9	-29.3
CC(=O)OCOC(=O)NCc1ccccc1 + ClCl ⇌ CC(=O)OC(Cl)OC(=O)NCc1ccccc1 + Cl	chlorination of a saturated carbon	-28.7	-27.7
CC(=O)OCOC(=O)NCc1ccccc1 + O ⇌ CC(=O)OCO + O=C(O)NCc1ccccc1	hydrolysis of the C(=O)-O bond	-2.2	-4.0
CC(=O)OCOC(=O)NCc1ccccc1 + O ⇌ CC(=O)O + O=C(NCc1ccccc1)OCO	hydrolysis of the C(=O)-O bond	-2.6	-3.9
CC(=O)OCOC(=O)NCc1ccccc1 + C ⇌ CC + O=COCOC(=O)NCc1ccccc1	exchange of groups with methane	9.5	9.2
CC(=O)OCOC(=O)NCc1ccccc1 + O[N+](=O)[O-] ⇌ CC(=O)OCOC(=O)NCc1cccc([N+](=O)[O-])c1 + O	nitration of the aromatic ring with nitric acid	-31.6	-29.1
CC(=O)OCOC(=O)NCc1ccccc1 + O ⇌ CC(=O)OCOC(=O)O + NCc1ccccc1	hydrolysis of the C(=O)-N bond	9.1	6.7
[N-]=[N+]=NCCBr + ClCl ⇌ [N-]=[N+]=NCC(Cl)Br + Cl	chlorination of a saturated carbon	-26.4	-25.7
[N-]=[N+]=NCCBr + Cl ⇌ [N-]=[N+]=NCCCl + Br	exchange of bromine for chlorine	2.0	2.0
[N-]=[N+]=NCCBr + ClCl ⇌ [N-]=[N+]=NC(Cl)CBr + Cl	chlorination of a saturated carbon	-29.7	-29.2
[N-]=[N+]=NCCBr + N ⇌ [N-]=[N+]=NCCN + Br	exchange of bromine for amino	3.7	4.2
[N-]=[N+]=NCCBr + C#C ⇌ BrCCn1ccnn1	addition of acetylene to the azide	-66.2	-53.5
[N-]=[N+]=NCCBr + [H][H] ⇌ NCCBr + N#N	reduction of the azide with hydrogen	-77.9	-79.6
[N-]=[N+]=NCCBr ⇌ C=CN=[N+]=[N-] + Br	loss of hydrogen bromide	13.2	2.8
[N-]=[N+]=NCCBr + C ⇌ CBr + CCN=[N+]=[N-]	exchange of groups with methane	2.8	1.3
CC(=O)c1cscc1S(C)(=O)=O + CO ⇌ COC(C)(O)c1cscc1S(C)(=O)=O	addition of methanol to the carbonyl group	-11.4	2.8
CC(=O)c1cscc1S(C)(=O)=O + C ⇌ CC + CS(=O)(=O)c1cscc1C=O	exchange of groups with methane	9.5	8.5
CC(=O)c1cscc1S(C)(=O)=O + O ⇌ CC(O)(O)c1cscc1S(C)(=O)=O	hydration of the carbonyl group	-7.8	5.1
CC(=O)c1cscc1S(C)(=O)=O + O[N+](=O)[O-] ⇌ CC(=O)c1c(S(C)(=O)=O)csc1[N+](=O)[O-] + O	nitration of the aromatic ring with nitric acid	-23.5	-22.0
CC(=O)c1cscc1S(C)(=O)=O + CN ⇌ CN=C(C)c1cscc1S(C)(=O)=O + O	imine formation with methylamine	-1.5	-0.7
CC(=O)c1cscc1S(C)(=O)=O + O[N+](=O)[O-] ⇌ CC(=O)c1csc([N+](=O)[O-])c1S(C)(=O)=O + O	nitration of the aromatic ring with nitric acid	-16.4	-15.1
CC(=O)c1cscc1S(C)(=O)=O + C#N ⇌ CC(O)(C#N)c1cscc1S(C)(=O)=O	addition of hydrogen cyanide to the carbonyl group	-12.0	0.6
CC(=O)c1cscc1S(C)(=O)=O + ClCl ⇌ CC(=O)c1csc(Cl)c1S(C)(=O)=O + Cl	chlorination of the aromatic ring	-20.9	-20.5
C=CC(O)C(O)Cc1ccncc1 + C=CC=C ⇌ OC(Cc1ccncc1)C(O)C1CC=CCC1	Diels-Alder reaction with 1,3-butadiene	-37.5	-22.5
C=CC(O)C(O)Cc1ccncc1 + BrBr ⇌ OC(Cc1ccncc1)C(O)C(Br)CBr	addition of bromine to the C=C bond	-28.5	-16.2
C=CC(O)C(O)Cc1ccncc1 + O[N+](=O)[O-] ⇌ C=CC(O)C(O)Cc1ccncc1[N+](=O)[O-] + O	nitration of the aromatic ring with nitric acid	-26.9	-24.9
C=CC(O)C(O)Cc1ccncc1 ⇌ C=CC=C(O)Cc1ccncc1 + O	loss of water	3.9	-8.2
C=CC(O)C(O)Cc1ccncc1 + ClCl ⇌ C=CC(O)C(O)Cc1ccncc1Cl + Cl	chlorination of the aromatic ring	-29.2	-28.5
C=CC(O)C(O)Cc1ccncc1 + Cl ⇌ OC(CCCl)C(O)Cc1ccncc1	addition of hydrogen chloride to the C=C bond	-15.2	-4.0
C=CC(O)C(O)Cc1ccncc1 ⇌ C=CC(O)C(=O)Cc1ccncc1 + [H][H]	loss of hydrogen from the alcohol	16.6	7.4
C=CC(O)C(O)Cc1ccncc1 + Br ⇌ OC(CCBr)C(O)Cc1ccncc1	addition of hydrogen bromide to the C=C bond	-17.8	-6.5
C#CCC(=O)OCCc1ccccc1 + C ⇌ C#CCC(=O)OC + CCc1ccccc1	exchange of groups with methane	5.7	2.8
C#CCC(=O)OCCc1ccccc1 + ClCl ⇌ C#CCC(=O)OCCc1cccc(Cl)c1 + Cl	chlorination of the aromatic ring	-30.4	-29.1
C#CCC(=O)OCCc1ccccc1 + [H][H] ⇌ C=CCC(=O)OCCc1ccccc1	hydrogenation of the C#C bond to C=C	-42.3	-33.4
C#CCC(=O)OCCc1ccccc1 + O[N+](=O)[O-] ⇌ C#CCC(=O)OCCc1cccc([N+](=O)[O-])c1 + O	nitration of the aromatic ring with nitric acid	-30.8	-28.6
C#CCC(=O)OCCc1ccccc1 + ClCl ⇌ C#CCC(=O)OCC(Cl)c1ccccc1 + Cl	chlorination of a saturated carbon	-28.9	-27.9
C#CCC(=O)OCCc1ccccc1 + ClCl ⇌ C#CC(Cl)C(=O)OCCc1ccccc1 + Cl	chlorination of a saturated carbon	-22.7	-21.6
C#CCC(=O)OCCc1ccccc1 + C ⇌ C#CC + CC(=O)OCCc1ccccc1	exchange of groups with methane	-1.4	-3.3
C#CCC(=O)OCCc1ccccc1 + O[N+](=O)[O-] ⇌ C#CCC(=O)OCCc1ccc([N+](=O)[O-])cc1 + O	nitration of the aromatic ring with nitric acid	-30.5	-28.7